**Calculated enthalpies of homolysis (gas phase, 298.15 K, some bonds left out, from a machine-learned potential, ±1.9 kJ/mol)**

**C=CC(SC=CC#N)C(F)(F)F**

| bond | radicals formed | enthalpy of homolysis (kJ/mol) |
| --- | --- | --- |
| C-C | vinyl radical ([CH]=C) + N#CC=CS[CH]C(F)(F)F | 395.6 |
| C-S | C=C[CH]C(F)(F)F + N#CC=C[S] | 219.5 |
| C-S | C=CC([S])C(F)(F)F + [CH]=CC#N | 370.6 |
| C-C | [CH]=CSC(C=C)C(F)(F)F + [C]#N | 552.0 |
| C-C | C=C[CH]SC=CC#N + F[C](F)F | 326.2 |
| C-F | C=CC(SC=CC#N)[C](F)F + fluorine atom ([F]) | 522.1 |
| C-H | [CH]=CC(SC=CC#N)C(F)(F)F + hydrogen atom ([H]) | 467.5 |
| C-H | C=[C]C(SC=CC#N)C(F)(F)F + hydrogen atom ([H]) | 458.2 |
| C-H | C=C[C](SC=CC#N)C(F)(F)F + hydrogen atom ([H]) | 350.8 |
| C-H | C=CC(S[C]=CC#N)C(F)(F)F + hydrogen atom ([H]) | 441.1 |
| C-H | C=CC(SC=[C]C#N)C(F)(F)F + hydrogen atom ([H]) | 448.6 |

**NC(=O)Cc1cccc(ON=O)c1**

| bond | radicals formed | enthalpy of homolysis (kJ/mol) |
| --- | --- | --- |
| C-N | amino radical ([NH2]) + O=[C]Cc1cccc(ON=O)c1 | 417.1 |
| C-C | N[C]=O + [CH2]c1cccc(ON=O)c1 | 315.5 |
| C-C | [CH2]C(N)=O + O=NOc1c[c]ccc1 | 418.5 |
| C-O | NC(=O)Cc1c[c]ccc1 + [O]N=O | 304.7 |
| N-O | NC(=O)Cc1cccc([O])c1 + [N]=O | 84.7 |
| N-H | [NH]C(=O)Cc1cccc(ON=O)c1 + hydrogen atom ([H]) | 471.7 |
| C-H | NC(=O)[CH]c1cccc(ON=O)c1 + hydrogen atom ([H]) | 361.0 |
| C-H | NC(=O)Cc1[c]ccc(ON=O)c1 + hydrogen atom ([H]) | 475.5 |
| C-H | NC(=O)Cc1c[c]cc(ON=O)c1 + hydrogen atom ([H]) | 473.1 |
| C-H | NC(=O)Cc1cc[c]c(ON=O)c1 + hydrogen atom ([H]) | 482.5 |
| C-H | NC(=O)Cc1[c]c(ON=O)ccc1 + hydrogen atom ([H]) | 477.4 |

**COC1CCC1c1ccc(Cl)cc1**

| bond | radicals formed | enthalpy of homolysis (kJ/mol) |
| --- | --- | --- |
| C-O | methyl radical ([CH3]) + [O]C1CCC1c1ccc(Cl)cc1 | 341.8 |
| C-O | methoxy radical (C[O]) + Clc1ccc(C2[CH]CC2)cc1 | 376.8 |
| C-C | COC1[CH]CC1 + Clc1cc[c]cc1 | 446.7 |
| C-Cl | COC1CCC1c1cc[c]cc1 + chlorine atom ([Cl]) | 406.9 |
| C-H | [CH2]OC1CCC1c1ccc(Cl)cc1 + hydrogen atom ([H]) | 403.1 |
| C-H | CO[C]1CCC1c1ccc(Cl)cc1 + hydrogen atom ([H]) | 400.6 |
| C-H | COC1[CH]CC1c1ccc(Cl)cc1 + hydrogen atom ([H]) | 425.8 |
| C-H | COC1C[CH]C1c1ccc(Cl)cc1 + hydrogen atom ([H]) | 421.2 |
| C-H | COC1CC[C]1c1ccc(Cl)cc1 + hydrogen atom ([H]) | 369.3 |
| C-H | COC1CCC1c1[c]cc(Cl)cc1 + hydrogen atom ([H]) | 469.6 |
| C-H | COC1CCC1c1c[c]c(Cl)cc1 + hydrogen atom ([H]) | 477.9 |

**C#CCC(C)COC**

| bond | radicals formed | enthalpy of homolysis (kJ/mol) |
| --- | --- | --- |
| C-C | [C]#C + [CH2]C(C)COC | 527.7 |
| C-C | C#C[CH2] + C[CH]COC | 331.3 |
| C-C | C#CC[CH]COC + methyl radical ([CH3]) | 381.7 |
| C-C | C#CC[CH]C + [CH2]OC | 364.2 |
| C-O | C#CCC([CH2])C + methoxy radical (C[O]) | 363.0 |
| C-O | C#CCC(C)C[O] + methyl radical ([CH3]) | 350.7 |
| C-H | [C]#CCC(C)COC + hydrogen atom ([H]) | 556.0 |
| C-H | C#C[CH]C(C)COC + hydrogen atom ([H]) | 375.9 |
| C-H | C#CC[C](C)COC + hydrogen atom ([H]) | 414.9 |
| C-H | C#CCC([CH2])COC + hydrogen atom ([H]) | 427.2 |
| C-H | C#CCC(C)[CH]OC + hydrogen atom ([H]) | 399.7 |
| C-H | C#CCC(C)CO[CH2] + hydrogen atom ([H]) | 402.8 |

**NC(O)(S)CC1CO1**

| bond | radicals formed | enthalpy of homolysis (kJ/mol) |
| --- | --- | --- |
| C-N | amino radical ([NH2]) + O[C](S)CC1CO1 | 359.5 |
| C-O | N[C](S)CC1CO1 + hydroxyl radical ([OH]) | 379.1 |
| C-S | N[C](O)CC1CO1 + sulfanyl radical ([SH]) | 290.4 |
| C-C | N[C](O)S + [CH2]C1CO1 | 345.3 |
| C-C | [CH2]C(N)(O)S + [CH]1CO1 | 407.8 |
| N-H | [NH]C(O)(S)CC1CO1 + hydrogen atom ([H]) | 421.1 |
| S-H | NC(O)([S])CC1CO1 + hydrogen atom ([H]) | 368.6 |
| C-H | NC(O)(S)[CH]C1CO1 + hydrogen atom ([H]) | 414.6 |
| C-H | NC(O)(S)C[C]1CO1 + hydrogen atom ([H]) | 436.1 |
| C-H | NC(O)(S)CC1[CH]O1 + hydrogen atom ([H]) | 436.8 |

**Fc1ncc(Cl)cn1**

| bond | radicals formed | enthalpy of homolysis (kJ/mol) |
| --- | --- | --- |
| C-F | fluorine atom ([F]) + Clc1cn[c]nc1 | 540.9 |
| C-Cl | Fc1nc[c]cn1 + chlorine atom ([Cl]) | 406.8 |
| C-H | Fc1n[c]c(Cl)cn1 + hydrogen atom ([H]) | 457.6 |

**NCCC=C=CCF**

| bond | radicals formed | enthalpy of homolysis (kJ/mol) |
| --- | --- | --- |
| C-N | amino radical ([NH2]) + [CH2]CC=C=CCF | 361.0 |
| C-C | [CH2]N + [CH2]C=C=CCF | 294.0 |
| C-C | [CH2]CN + [CH]=C=CCF | 337.1 |
| C-C | [CH]=C=CCCN + [CH2]F | 336.6 |
| C-F | [CH2]C=C=CCCN + fluorine atom ([F]) | 414.9 |
| N-H | [NH]CCC=C=CCF + hydrogen atom ([H]) | 421.3 |
| C-H | N[CH]CC=C=CCF + hydrogen atom ([H]) | 381.7 |
| C-H | NC[CH]C=C=CCF + hydrogen atom ([H]) | 367.2 |
| C-H | NCC[C]=C=CCF + hydrogen atom ([H]) | 368.5 |
| C-H | NCCC=C=[C]CF + hydrogen atom ([H]) | 379.7 |
| C-H | NCCC=C=C[CH]F + hydrogen atom ([H]) | 363.4 |

**NCCC(O)F**

| bond | radicals formed | enthalpy of homolysis (kJ/mol) |
| --- | --- | --- |
| C-N | amino radical ([NH2]) + [CH2]CC(O)F | 373.5 |
| C-C | [CH2]N + [CH2]C(O)F | 368.6 |
| C-C | [CH2]CN + O[CH]F | 403.3 |
| C-O | NCC[CH]F + hydroxyl radical ([OH]) | 452.8 |
| C-F | NCC[CH]O + fluorine atom ([F]) | 493.4 |
| N-H | [NH]CCC(O)F + hydrogen atom ([H]) | 421.4 |
| C-H | N[CH]CC(O)F + hydrogen atom ([H]) | 394.5 |
| C-H | NC[CH]C(O)F + hydrogen atom ([H]) | 426.8 |
| C-H | NCC[C](O)F + hydrogen atom ([H]) | 409.7 |
| O-H | NCCC([O])F + hydrogen atom ([H]) | 448.7 |